Tautomers, calculated (isolated molecules, 298.15 K, machine-learned potential, ±0.5 kcal/mol)

tautomer A	tautomer B	ΔH (A to B) (kcal/mol)	ΔG (A to B) (kcal/mol)
CC(=O)C1CC(=O)N([N+](=O)[O-])C1	C=C(O)C1C=C(O)N([N+](=O)[O-])C1	24.4	25.7
CC(=O)C1CC(=O)N([N+](=O)[O-])C1	CC(=O)C1C=C(O)N([N+](=O)[O-])C1	13.3	13.9
CC(=O)C1CC(=O)N([N+](=O)[O-])C1	CC(O)=C1CC(=O)N([N+](=O)[O-])C1	9.1	9.0
CC(=O)C1CC(=O)N([N+](=O)[O-])C1	CC(O)=C1C=C(O)N([N+](=O)[O-])C1	18.6	19.2
NC(C=O)C(=O)NCCc1ccccc1	NC(=CO)C(O)=NCCc1ccccc1	16.9	16.7
NC(C=O)C(=O)NCCc1ccccc1	N=C(CO)C(O)=NCCc1ccccc1	16.4	15.9
NC(C=O)C(=O)NCCc1ccccc1	N=C(CO)C(=O)NCCc1ccccc1	5.2	4.4
NC(C=O)C(=O)NCCc1ccccc1	NC(C=O)C(O)=NCCc1ccccc1	13.9	14.0
C#CC(C=C)C=O	C#CC(C=C)=CO	-3.9	-3.0
COC(=O)CNCC(C)C	COC(O)=CNCC(C)C	25.8	25.6
C#CC1CCC(C(C)=O)C(NC(C)=O)C1	C#CC1CCC(=C(C)O)C(NC(C)=O)C1	6.0	7.2
C#CC1CCC(C(C)=O)C(NC(C)=O)C1	C#CC1CCC(C(=C)O)C(NC(C)=O)C1	12.2	12.3
C#CC1CCC(C(C)=O)C(NC(C)=O)C1	C#CC1CCC(C(=C)O)C(N=C(C)O)C1	22.7	23.9
C#CC1CCC(C(C)=O)C(NC(C)=O)C1	C#CC1CCC(C(C)=O)C(NC(=C)O)C1	24.1	25.3
ON=C(Cc1ccco1)c1cccs1	O=NC(Cc1ccco1)c1cccs1	19.0	18.1
C#Cc1cccc(C(=O)CC(=O)OC)c1	C#Cc1cccc(C(O)=CC(=O)OC)c1	-2.5	-1.9
CC1NC(=O)C1Cl	CC1NC(O)=C1Cl	29.3	29.4
CC1NC(=O)C1Cl	CC1N=C(O)C1Cl	14.4	14.7
O=CCCC(=O)CO	O=C(CO)CC=CO	7.6	8.2
O=CCCC(=O)CO	O=CCC=C(O)CO	11.9	12.3
O=CCCC(=O)CO	OC=CC=C(O)CO	17.3	17.3
O=CCCC(=O)CO	O=CCCC(O)C=O	4.5	5.0
CSc1cc(OC(C)=O)cc(Br)n1	C=C(O)Oc1cc(Br)nc(SC)c1	24.7	25.2
N#Cc1ccc(CC(Cl)N=O)cc1	N#Cc1ccc(CC(Cl)=NO)cc1	-17.9	-17.8
Oc1cccnc1C1CC1	O=C1CC=CN=C1C1CC1	19.1	18.3